A relaxed molecule: calculated positions (Å); atoms in the order of the SMILES, hydrogens last

{"atoms": ["O", "C", "C", "Br", "C", "C", "C", "C", "C", "C", "H", "H", "H", "H", "H", "H", "H", "H", "H", "H", "H"],
 "positions": [[-3.93, -0.288, 1.035], [-3.17, -1.221, 1.003], [-1.988, -1.287, 0.065], [-2.352, -2.848, -1.079], [-0.711, -1.492, 0.794], [0.39, -0.747, 0.648], [0.61, 0.4, -0.267], [1.888, 0.39, -1.148], [2.018, 1.908, -0.903], [1.129, 1.729, 0.345], [-3.286, -2.093, 1.669], [-1.997, -0.426, -0.591], [-0.704, -2.313, 1.5], [1.244, -1.004, 1.27], [-0.26, 0.602, -0.89], [1.789, 0.031, -2.17], [2.687, -0.159, -0.652], [3.015, 2.317, -0.762], [1.505, 2.479, -1.675], [0.393, 2.494, 0.579], [1.731, 1.527, 1.232]]}

SMILES: O=C[C@H](Br)/C=C\C1CCC1